Geometry (computed, gas phase, Å, at the energy minimum)

21
C6H13NS
C 1.9344 2.3814 1.5115
C -0.1535 -1.0663 0.6201
C 0.3374 0.7388 -0.9347
H 1.9477 3.1099 2.3183
H 0.1557 1.8101 -0.8768
H -2.6281 -1.8137 -0.1387
H -1.8023 0.4042 -0.8071
C -0.9178 -0.0503 -1.2839
H 1.7990 2.9034 0.5663
H -1.5238 -3.1983 -0.2749
H 1.8133 -0.1682 0.3975
H 1.1087 0.5567 -1.6817
H -1.1053 -0.1226 -2.3542
S 0.5705 1.2533 1.8359
H -0.9890 -0.7909 1.2877
C 0.7703 0.1444 0.4252
H 0.3567 -1.9244 1.0542
H 2.8810 1.8442 1.5035
C -1.7904 -2.2382 -0.7139
H -2.1255 -2.4104 -1.7354
N -0.6390 -1.3629 -0.7189

Structure: CS[C@@H]1CCN(C)C1

22
C6H13NOS
H -2.5296 2.4262 0.8973
H -0.1898 -1.2565 -1.6807
H 1.6645 -3.3062 -0.8016
S -1.2045 1.8228 -1.0319
O 2.1928 -2.6390 -1.2468
H 2.8130 -0.7644 -0.9224
H -1.8719 -0.3292 -0.2863
C 1.0267 -0.1087 1.1215
C 0.1837 -0.5110 -0.9848
C -2.7022 2.3283 -0.1726
H -0.9748 -0.3940 1.8479
H 1.4279 -0.5235 2.0448
H -3.5067 1.6179 -0.3531
H 1.6503 0.7484 0.8232
C 2.2861 -1.5494 -0.3641
H 0.7897 0.2122 -1.5550
C -0.4313 0.3149 1.2246
H -2.9899 3.2977 -0.5719
N 0.9827 -1.1230 0.0737
H 2.8701 -1.8009 0.5260
H -0.5505 1.3117 1.6446
C -0.9364 0.2258 -0.2322

Structure: CS[C@@H]1CCN(CO)C1

31
C12H17NS
C -2.4039 0.1670 2.0405
C 0.8151 -0.8240 -1.8459
H 3.7187 1.6400 -2.4661
H -0.8321 1.0093 3.3068
C 3.0874 -0.4093 -2.5340
S -0.2628 -1.2284 3.2507
H 4.0397 -0.7771 -2.8886
C 2.0370 -1.2955 -2.3058
C -0.1798 0.7586 1.2568
H -2.7091 -0.8769 2.0089
H -1.2650 -2.5316 1.4716
C -2.3876 0.7513 0.6325
C 0.6244 0.5382 -1.6081
H -0.0008 -1.5091 -1.6566
C 1.6792 1.4158 -1.8351
H -2.5143 1.8470 0.6635
H 0.3506 -1.9463 1.0269
C -0.7040 1.0307 -1.0984
H -0.6711 2.1279 -0.9907
H 2.1736 -2.3527 -2.4856
C 2.9063 0.9470 -2.2982
H -3.0809 0.6936 2.7095
H -1.4873 0.7980 -1.8234
H 0.1754 -3.2755 2.1892
H -0.0509 1.8542 1.3017
H 1.5428 2.4726 -1.6436
C -0.9332 0.2784 2.5060
C -0.2578 -2.3423 1.8364
N -1.0597 0.3928 0.1544
H -3.1551 0.3378 -0.0210
H 0.8050 0.3084 1.1458

Structure: CS[C@@H]1CCN(Cc2ccccc2)C1

20
C5H12N2S
H 0.7779 1.4064 -1.0754
H 0.9395 0.1144 1.4849
H -1.6651 -0.8206 0.3067
H -1.7929 -2.4455 -1.1888
H -0.5901 -1.7037 1.4108
H 0.8735 -1.0075 -2.3800
C 0.3005 2.8287 1.5287
C -0.6128 -1.0683 0.5277
S -0.9144 1.5585 1.1457
H 1.9693 0.1954 -0.5841
H 0.9065 3.0693 0.6576
C 0.2504 -0.6541 -1.5631
C 0.9041 0.3995 -0.6826
H 0.9418 2.5105 2.3484
H -0.7350 -3.5712 -0.6457
H -0.6952 -0.2758 -1.9814
N -0.8140 -2.7364 -1.2107
C 0.2055 0.2184 0.6874
N -0.0019 -1.7350 -0.6186
H -0.2476 3.7170 1.8325

Structure: CS[C@@H]1CCN(N)C1